Calculated proton affinities of O=CCC(=O)C=CCBr (isolated molecules, 298.15 K, ±0.5 kcal/mol):

ion formed: atom | proton affinity (kcal/mol)
- O=CCC(=[OH+])C=CCBr: O | 206.3